Calculated heats of reaction (isolated molecules, 298.15 K, ±3 kJ/mol):

reaction,reaction enthalpy (kJ/mol)
CC(=O)OCN(C)N=O + ClCl → CC(=O)OC(Cl)N(C)N=O + Cl,-116
CP(C)CC(C=O)=NO + C → CC=O + CP(C)CC=NO,31
CC(C)(C)CC(=O)NO + C → CCC(C)(C)C + O=CNO,45
NS(=O)(=O)c1ncns1 + ClCl → NS(=O)(=O)c1nc(Cl)ns1 + Cl,-113
CCC(Br)C#N + N → CCC(N)C#N + Br,3
CON1CCC(O)CC1 + ClCl → CON1CCC(O)C(Cl)C1 + Cl,-134
CC(=O)ON1C=CCC1 + Br → CC(=O)ON1CCC(Br)C1,-59
C#CCCCCC(C)C + C → C#CCCC + CCC(C)C,12